Computed deprotonation enthalpies (gas phase, 298.15 K, machine-learned potential, ±0.5 kcal/mol)

CN(CCN)C(=O)CCl

ion formed: atom | deprotonation enthalpy (kcal/mol)
CN(CCN)C(=O)[CH-]Cl: C | 363.2
CN(CC[NH-])C(=O)CCl: N | 378.8

NC(=O)c1cccc(C(F)(F)F)n1

[NH-]C(=O)c1cccc(C(F)(F)F)n1: N | 354.9

CCCC(=O)ON=CN(C)C

CC[CH-]C(=O)ON=CN(C)C: C | 371.2

NCCN(C=O)CCCl

[NH-]CCN(C=O)CCCl: N | 378.7

CC(C)CC(=O)N(C)CF

CC(C)[CH-]C(=O)N(C)CF: C | 367.6

CN(C)c1nccc(CN)n1

CN(C)c1nccc(C[NH-])n1: N | 386.4